## Computed effects of one substituent (isolated molecules, 298.15 K, machine-learned potential, ±2 kJ/mol)

### Bond dissociation enthalpy

| substituent | molecule | product | bond dissociation enthalpy (kJ/mol) |
| --- | --- | --- | --- |
| mercapto | CC(CS)OC(=O)CB(O)O | C[C](CS)OC(=O)CB(O)O + [H] | 409.1 |
| acetamido | CC(=O)NCC(C)OC(=O)CB(O)O | C[C](CNC(C)=O)OC(=O)CB(O)O + [H] | 415.5 |
| H | CC(C)OC(=O)CB(O)O | C[C](C)OC(=O)CB(O)O + [H] | 416.4 |
| dimethylamino | CC(CN(C)C)OC(=O)CB(O)O | C[C](CN(C)C)OC(=O)CB(O)O + [H] | 417.0 |
| chloromethyl | CC(CCCl)OC(=O)CB(O)O | C[C](CCCl)OC(=O)CB(O)O + [H] | 417.2 |
| cyclobutyl | CC(CC1CCC1)OC(=O)CB(O)O | C[C](CC1CCC1)OC(=O)CB(O)O + [H] | 419.0 |
| phenoxy | CC(COc1ccccc1)OC(=O)CB(O)O | C[C](COc1ccccc1)OC(=O)CB(O)O + [H] | 420.8 |
| ethynyl | C#CCC(C)OC(=O)CB(O)O | C#CC[C](C)OC(=O)CB(O)O + [H] | 421.3 |

### Deprotonation enthalpy

| substituent | molecule | product | deprotonation enthalpy (kJ/mol) |
| --- | --- | --- | --- |
| carboxy | CC(C)(C)CNC(=O)NCC(=O)O | CC(C)(C)C[N-]C(=O)NCC(=O)O | 1415.3 |
| methylsulfonyl | CC(C)(C)CNC(=O)NCS(C)(=O)=O | CC(C)(C)C[N-]C(=O)NCS(C)(=O)=O | 1439.5 |
| nitro | CC(C)(C)CNC(=O)NC[N+](=O)[O-] | CC(C)(C)C[N-]C(=O)NC[N+](=O)[O-] | 1451.1 |
| chloro | CC(C)(C)CNC(=O)NCCl | CC(C)(C)C[N-]C(=O)NCCl | 1457.0 |
| cyano | CC(C)(C)CNC(=O)NCC#N | CC(C)(C)C[N-]C(=O)NCC#N | 1457.3 |
| hydroxymethyl | CC(C)(C)CNC(=O)NCCO | CC(C)(C)C[N-]C(=O)NCCO | 1460.5 |
| acetamido | CC(=O)NCNC(=O)NCC(C)(C)C | CC(=O)NCNC(=O)[N-]CC(C)(C)C | 1469.9 |
| fluoro | CC(C)(C)CNC(=O)NCF | CC(C)(C)C[N-]C(=O)NCF | 1470.6 |
| formyl | CC(C)(C)CNC(=O)NCC=O | CC(C)(C)C[N-]C(=O)NCC=O | 1472.1 |
| hydroxy | CC(C)(C)CNC(=O)NCO | CC(C)(C)C[N-]C(=O)NCO | 1474.0 |
| methylthio | CSCNC(=O)NCC(C)(C)C | CSCNC(=O)[N-]CC(C)(C)C | 1474.7 |
| acetoxy | CC(=O)OCNC(=O)NCC(C)(C)C | CC(=O)OCNC(=O)[N-]CC(C)(C)C | 1475.7 |
| benzyl | CC(C)(C)CNC(=O)NCCc1ccccc1 | CC(C)(C)C[N-]C(=O)NCCc1ccccc1 | 1484.2 |
| ethynyl | C#CCNC(=O)NCC(C)(C)C | C#CCNC(=O)[N-]CC(C)(C)C | 1485.2 |
| vinyl | C=CCNC(=O)NCC(C)(C)C | C=CCNC(=O)[N-]CC(C)(C)C | 1492.3 |
| isopropyl | CC(C)CNC(=O)NCC(C)(C)C | CC(C)CNC(=O)[N-]CC(C)(C)C | 1495.0 |
| cyclopropyl | CC(C)(C)CNC(=O)NCC1CC1 | CC(C)(C)C[N-]C(=O)NCC1CC1 | 1497.2 |
| ethyl | CCCNC(=O)NCC(C)(C)C | CCCNC(=O)[N-]CC(C)(C)C | 1498.6 |
| dimethylamino | CN(C)CNC(=O)NCC(C)(C)C | CN(C)CNC(=O)[N-]CC(C)(C)C | 1500.0 |
| methyl | CCNC(=O)NCC(C)(C)C | CCNC(=O)[N-]CC(C)(C)C | 1500.3 |

### Proton affinity

| substituent | molecule | product | proton affinity (kJ/mol) |
| --- | --- | --- | --- |
| nitro | CC(=O)OCC(=O)NC[N+](=O)[O-] | CC(=O)OCC(=[OH+])NC[N+](=O)[O-] | 853.4 |
| cyano | CC(=O)OCC(=O)NCC#N | CC(=O)OCC(=[OH+])NCC#N | 861.1 |
| trifluoromethyl | CC(=O)OCC(=O)NCC(F)(F)F | CC(=O)OCC(=[OH+])NCC(F)(F)F | 873.3 |
| bromo | CC(=O)OCC(=O)NCBr | CC(=O)OCC(=[OH+])NCBr | 875.0 |
| ethynyl | C#CCNC(=O)COC(C)=O | C#CCNC(=[OH+])COC(C)=O | 898.5 |
| dihydroxyboryl | CC(=O)OCC(=O)NCB(O)O | CC(=O)OCC(=[OH+])NCB(O)O | 901.1 |
| acetyl | CC(=O)CNC(=O)COC(C)=O | CC(=O)CNC(=[OH+])COC(C)=O | 901.7 |
| carboxy | CC(=O)OCC(=O)NCC(=O)O | CC(=O)OCC(=[OH+])NCC(=O)O | 902.2 |
| H | CNC(=O)COC(C)=O | CNC(=[OH+])COC(C)=O | 906.3 |
| acetoxy | CC(=O)OCNC(=O)COC(C)=O | CC(=O)OCNC(=[OH+])COC(C)=O | 906.7 |
| 4-fluorophenyl | CC(=O)OCC(=O)NCc1ccc(F)cc1 | CC(=O)OCC(=[OH+])NCc1ccc(F)cc1 | 909.2 |
| vinyl | C=CCNC(=O)COC(C)=O | C=CCNC(=[OH+])COC(C)=O | 910.3 |
| silyl | CC(=O)OCC(=O)NC[SiH3] | CC(=O)OCC(=[OH+])NC[SiH3] | 911.3 |
| methyl | CCNC(=O)COC(C)=O | CCNC(=[OH+])COC(C)=O | 912.0 |
| dimethylamino | CC(=O)OCC(=O)NCN(C)C | CC(=O)OCC(=[OH+])NCN(C)C | 912.4 |
| methoxycarbonyl | COC(=O)CNC(=O)COC(C)=O | COC(=O)CNC(=[OH+])COC(C)=O | 912.4 |
| ethyl | CCCNC(=O)COC(C)=O | CCCNC(=[OH+])COC(C)=O | 914.5 |
| isopropyl | CC(=O)OCC(=O)NCC(C)C | CC(=O)OCC(=[OH+])NCC(C)C | 917.5 |
| carbamoyl | CC(=O)OCC(=O)NCC(N)=O | CC(=O)OCC(=[OH+])NCC(N)=O | 918.5 |
| tert-butyl | CC(=O)OCC(=O)NCC(C)(C)C | CC(=O)OCC(=[OH+])NCC(C)(C)C | 918.6 |